Bonds broken and formed (computed, isolated molecules, 298.15 K, bond dissociation enthalpies in kcal/mol, ±0.5 kcal/mol)

O=CC(=O)OC(F)(F)F + C → COC(F)(F)F + O=CC=O: ΔH 17.1 kcal/mol
  broken: O-C in O=CC(=O)OC(F)(F)F 97.3, C-H in C 104.7
  formed: O-C in COC(F)(F)F 97.3, C-H in O=CC=O 87.6

C=CCCCCCSC + CCl → C + C=CCCCCC(Cl)SC: ΔH -6.4 kcal/mol
  broken: H-C in C=CCCCCCSC 92.6, C-Cl in CCl 83.6
  formed: H-C in C 104.7, C-Cl in C=CCCCCC(Cl)SC 77.9

CC(=O)OCCCCCF + Cl → CC(=O)OCl + CCCCCF: ΔH 43.7 kcal/mol
  broken: O-C in CC(=O)OCCCCCF 89.1, Cl-H in Cl 103.0
  formed: O-Cl in CC(=O)OCl 47.0, C-H in CCCCCF 101.4